## Conformers (computed, gas phase, atoms numbered as in the SMILES, hydrogens last, from a machine-learned potential, ±0.004 eV)

### C=C(C)C[C@@H](C)OC(=O)Cc1ccc(Cl)cc1

conformer  shape                                                                                     ΔE (eV)
1          C1-C2-C4-C5 109°; C2-C4-C5-C6 177°; C4-C5-O7-C8 99°; C5-O7-C8-O9 5°; O7-C8-C10-C11 75°    0.000
2          C1-C2-C4-C5 130°; C2-C4-C5-C6 -176°; C4-C5-O7-C8 152°; C5-O7-C8-O9 6°; O7-C8-C10-C11 84°  0.017
3          C1-C2-C4-C5 113°; C2-C4-C5-C6 -48°; C4-C5-O7-C8 79°; C5-O7-C8-O9 2°; O7-C8-C10-C11 75°    0.046
4          C1-C2-C4-C5 106°; C2-C4-C5-C6 -179°; C4-C5-O7-C8 98°; C5-O7-C8-O9 7°; O7-C8-C10-C11 175°  0.064
5          C1-C2-C4-C5 -119°; C2-C4-C5-C6 68°; C4-C5-O7-C8 80°; C5-O7-C8-O9 5°; O7-C8-C10-C11 79°    0.068

### CC(=O)COC(=O)Cc1ccc(C(F)(F)F)cc1

conformer  shape                                                                                     ΔE (eV)
1          C1-C2-C4-O5 -173°; C2-C4-O5-C6 70°; C4-O5-C6-O7 9°; O5-C6-C8-C9 139°; C6-C8-C9-C10 -54°   0.000
2          C1-C2-C4-O5 -175°; C2-C4-O5-C6 71°; C4-O5-C6-O7 7°; O5-C6-C8-C9 38°; C6-C8-C9-C10 53°     0.001
3          C1-C2-C4-O5 -175°; C2-C4-O5-C6 73°; C4-O5-C6-O7 5°; O5-C6-C8-C9 -84°; C6-C8-C9-C10 -78°   0.001
4          C1-C2-C4-O5 -171°; C2-C4-O5-C6 69°; C4-O5-C6-O7 7°; O5-C6-C8-C9 179°; C6-C8-C9-C10 106°   0.003
5          C1-C2-C4-O5 176°; C2-C4-O5-C6 -70°; C4-O5-C6-O7 -7°; O5-C6-C8-C9 -66°; C6-C8-C9-C10 -60°  0.007

### CS[C@@H]1C(=O)OC[C@@H]1CC(=O)O

conformer  shape                                                                           ΔE (eV)
1          C1-S2-C3-C4 -67°; C7-C8-C9-C10 -180°; C8-C9-C10-O11 -9°; C9-C10-O12-H22 179°    0.000
2          C1-S2-C3-C4 -64°; C7-C8-C9-C10 68°; C8-C9-C10-O11 0°; C9-C10-O12-H22 -180°      0.020
3          C1-S2-C3-C4 -72°; C7-C8-C9-C10 70°; C8-C9-C10-O11 3°; C9-C10-O12-H22 -180°      0.066
4          C1-S2-C3-C4 -66°; C7-C8-C9-C10 -177°; C8-C9-C10-O11 163°; C9-C10-O12-H22 -179°  0.078
5          C1-S2-C3-C4 43°; C7-C8-C9-C10 179°; C8-C9-C10-O11 -8°; C9-C10-O12-H22 180°      0.093